Conformers of Nc1ccc(/N=C\C=C\CF)cc1, calculated (isolated molecules, atoms numbered as in the SMILES, hydrogens last, ±0.4 kJ/mol)

conformer	shape	energy above the lowest (kJ/mol)
1	H14-N1-C2-C3 28°; C4-C5-N6-C7 58°; N6-C7-C8-C9 -175°; C8-C9-C10-F11 128°	0.00
2	H14-N1-C2-C3 28°; C4-C5-N6-C7 93°; N6-C7-C8-C9 -180°; C8-C9-C10-F11 0°	1.40
3	H14-N1-C2-C3 -155°; C4-C5-N6-C7 92°; N6-C7-C8-C9 180°; C8-C9-C10-F11 0°	1.49
4	H14-N1-C2-C3 155°; C4-C5-N6-C7 114°; N6-C7-C8-C9 -27°; C8-C9-C10-F11 0°	13.00
5	H14-N1-C2-C3 -27°; C4-C5-N6-C7 115°; N6-C7-C8-C9 -27°; C8-C9-C10-F11 0°	14.21